## Conformers (calculated, gas phase, atoms numbered as in the SMILES, hydrogens last, ±0.4 kJ/mol)

### CC(C)COC(F)(F)c1sc(C(N)=O)nc1C#CCN

| conformer | shape | ΔE (kJ/mol) |
| --- | --- | --- |
| 1 | C1-C2-C4-O5 62°; C2-C4-O5-C6 -175°; C4-O5-C6-F7 56°; O5-C6-C9-S10 123°; S10-C11-C12-N13 180° | 0.0 |
| 2 | C1-C2-C4-O5 -68°; C2-C4-O5-C6 141°; C4-O5-C6-F7 55°; O5-C6-C9-S10 -128°; S10-C11-C12-N13 -180° | 0.6 |
| 3 | C1-C2-C4-O5 -59°; C2-C4-O5-C6 -170°; C4-O5-C6-F7 59°; O5-C6-C9-S10 120°; S10-C11-C12-N13 180° | 1.1 |
| 4 | C1-C2-C4-O5 -60°; C2-C4-O5-C6 -176°; C4-O5-C6-F7 -178°; O5-C6-C9-S10 132°; S10-C11-C12-N13 180° | 2.5 |

### CC(C)CO[C@@H]1O[C@@H](Cc2c(O)ccc3ccncc23)NC[C@H]1N

| conformer | shape | ΔE (kJ/mol) |
| --- | --- | --- |
| 1 | C1-C2-C4-O5 64°; C2-C4-O5-C6 159°; C4-O5-C6-O7 -62°; O7-C8-C9-C10 -68°; C8-C9-C10-C11 86°; O5 on C6 axial; C9 on C8 equatorial; N24 on C23 axial; hydrogen bond O12-H···O7 1.86 Å | 0.0 |
| 2 | C1-C2-C4-O5 61°; C2-C4-O5-C6 172°; C4-O5-C6-O7 -70°; O7-C8-C9-C10 -68°; C8-C9-C10-C11 85°; hydrogen bond O12-H···O7 1.83 Å | 13.8 |
| 3 | C1-C2-C4-O5 60°; C2-C4-O5-C6 179°; C4-O5-C6-O7 -71°; O7-C8-C9-C10 68°; C8-C9-C10-C11 -82°; hydrogen bond O12-H···O7 1.78 Å | 14.5 |
| 4 | C1-C2-C4-O5 61°; C2-C4-O5-C6 -177°; C4-O5-C6-O7 -63°; O7-C8-C9-C10 65°; C8-C9-C10-C11 96°; O5 on C6 axial; C9 on C8 equatorial; N24 on C23 axial | 22.8 |
| 5 | C1-C2-C4-O5 61°; C2-C4-O5-C6 172°; C4-O5-C6-O7 -68°; O7-C8-C9-C10 76°; C8-C9-C10-C11 86°; hydrogen bond O12-H···N21 2.04 Å | 24.8 |

### CC(C)CO[C@@H]1O[C@H](Cc2c(O)ccc3ccncc23)NC[C@H]1N

| conformer | shape | ΔE (kJ/mol) |
| --- | --- | --- |
| 1 | C1-C2-C4-O5 -176°; C2-C4-O5-C6 177°; C4-O5-C6-O7 -71°; O7-C8-C9-C10 152°; C8-C9-C10-C11 76°; O5 on C6 equatorial; C9 on C8 equatorial; N24 on C23 equatorial; hydrogen bond O12-H···N21 1.82 Å | 0.0 |
| 2 | C1-C2-C4-O5 -178°; C2-C4-O5-C6 83°; C4-O5-C6-O7 -78°; O7-C8-C9-C10 154°; C8-C9-C10-C11 74°; hydrogen bond O12-H···N21 1.79 Å | 20.4 |
| 3 | C1-C2-C4-O5 -176°; C2-C4-O5-C6 -176°; C4-O5-C6-O7 -66°; O7-C8-C9-C10 -60°; C8-C9-C10-C11 93°; O5 on C6 equatorial; C9 on C8 equatorial; N24 on C23 equatorial | 21.6 |

### CC(C)COc1c(C(C)C)cccc1S(C)(=O)=O

| conformer | shape | ΔE (kJ/mol) |
| --- | --- | --- |
| 1 | C1-C2-C4-O5 62°; C2-C4-O5-C6 176°; C4-O5-C6-C7 85°; C6-C7-C8-C9 -118°; C13-C14-S15-C16 117° | 0.0 |
| 2 | C1-C2-C4-O5 -59°; C2-C4-O5-C6 -173°; C4-O5-C6-C7 83°; C6-C7-C8-C9 116°; C13-C14-S15-C16 116° | 0.9 |
| 3 | C1-C2-C4-O5 179°; C2-C4-O5-C6 -175°; C4-O5-C6-C7 97°; C6-C7-C8-C9 61°; C13-C14-S15-C16 117° | 12.0 |
| 4 | C1-C2-C4-O5 -68°; C2-C4-O5-C6 -178°; C4-O5-C6-C7 -101°; C6-C7-C8-C9 69°; C13-C14-S15-C16 -117° | 15.7 |
| 5 | C1-C2-C4-O5 -59°; C2-C4-O5-C6 -165°; C4-O5-C6-C7 70°; C6-C7-C8-C9 115°; C13-C14-S15-C16 -123° | 20.3 |

### CC(C)COc1csnc1/N=C(/c1cnncn1)N(C)C

| conformer | shape | ΔE (kJ/mol) |
| --- | --- | --- |
| 1 | C1-C2-C4-O5 62°; C2-C4-O5-C6 179°; C4-O5-C6-C7 3°; N9-C10-N11-C12 45°; N11-C12-C13-C14 33° | 0.0 |
| 2 | C1-C2-C4-O5 60°; C2-C4-O5-C6 174°; C4-O5-C6-C7 4°; N9-C10-N11-C12 124°; N11-C12-C13-C14 -36° | 0.4 |
| 3 | C1-C2-C4-O5 176°; C2-C4-O5-C6 176°; C4-O5-C6-C7 101°; N9-C10-N11-C12 121°; N11-C12-C13-C14 -33° | 4.9 |
| 4 | C1-C2-C4-O5 -173°; C2-C4-O5-C6 -154°; C4-O5-C6-C7 129°; N9-C10-N11-C12 46°; N11-C12-C13-C14 32° | 7.6 |
| 5 | C1-C2-C4-O5 -62°; C2-C4-O5-C6 -121°; C4-O5-C6-C7 -137°; N9-C10-N11-C12 42°; N11-C12-C13-C14 34° | 8.2 |

### CC(C)COc1csnc1/N=C(\c1cnncn1)N(C)C

| conformer | shape | ΔE (kJ/mol) |
| --- | --- | --- |
| 1 | C1-C2-C4-O5 178°; C2-C4-O5-C6 179°; C4-O5-C6-C7 1°; N9-C10-N11-C12 -45°; N11-C12-C13-C14 -50° | 0.0 |
| 2 | C1-C2-C4-O5 -176°; C2-C4-O5-C6 -179°; C4-O5-C6-C7 -3°; N9-C10-N11-C12 -43°; N11-C12-C13-C14 112° | 0.1 |
| 3 | C1-C2-C4-O5 -62°; C2-C4-O5-C6 179°; C4-O5-C6-C7 -1°; N9-C10-N11-C12 -43°; N11-C12-C13-C14 114° | 0.1 |
| 4 | C1-C2-C4-O5 65°; C2-C4-O5-C6 -170°; C4-O5-C6-C7 -108°; N9-C10-N11-C12 -109°; N11-C12-C13-C14 58° | 4.9 |
| 5 | C1-C2-C4-O5 -67°; C2-C4-O5-C6 170°; C4-O5-C6-C7 106°; N9-C10-N11-C12 111°; N11-C12-C13-C14 -58° | 6.0 |